Calculated isomers (isolated molecules, 298.15 K):

C8H12N4O4S (±0.7 kcal/mol)

isomer: relative enthalpy (kcal/mol)
NS(=O)(=O)[C@]1(C=O)CCC[C@@H]1Oc1nc[nH]n1: 0.0
NS(=O)(=O)Cc1nnnc2c1OC[C@H](O)CC2: 27.4
O=S(=O)(Nc1nnno1)[C@H]1C[C@@H]2CCC[C@@H]2O1: 38.1
CN[C@H]1C[C@@](OC)(OC(=O)c2nnon2)CS1: 54.4
CS(=O)(=O)c1noc(/N=N/C2CCOCC2)n1: 67.6

C6H10FNS (±0.4 kcal/mol)

C=C[C@H](F)N/C=C\SC: 0.0
C=C[C@H](CF)S/C=C\N: 1.1
C=C[C@H](F)S/C=C/CN: 8.3
C=C[C@H](N/C=C\F)SC: 9.8

C2H7O2PS (±0.3 kcal/mol)

C[S@](=O)C[P@@H]O: 0.0
C[P@H]S(C)(=O)=O: 5.8
CS(=O)(=O)CP: 7.6

C10H9NS2 (±0.6 kcal/mol)

CSc1ccc2ccc(S)cc2n1: 0.0
CSc1ccc2ccc(S)nc2c1: 0.6
Nc1ccc(-c2ccc(S)s2)cc1: 5.9
CSc1nc(-c2ccccc2)cs1: 6.1
CSc1csc(-c2ccccc2)n1: 6.7
Sc1csc(Cc2ccccc2)n1: 8.1
N#Cc1ccc([C@H]2CSCS2)cc1: 12.4
CSc1ccc(-c2ccncc2)s1: 14.4
CSCC(=S)c1ccc(C#N)cc1: 23.6
C(=N\Cc1cccs1)/c1cccs1: 28.0
C=C[C@H](C#N)S/C=C/c1cccs1: 47.6
c1csc([C@H]2CN2c2cccs2)c1: 47.8